Bonds broken and formed, calculated (gas phase, 298.15 K, bond dissociation enthalpies in kcal/mol, ±0.6 kcal/mol)

N#Cc1c[nH]c2cc(S)ccc12 + hydrogen fluoride, F -> Fc1c[nH]c2cc(S)ccc12 + hydrogen cyanide, C#N
Broken: C-C in N#Cc1c[nH]c2cc(S)ccc12 142.8, F-H in hydrogen fluoride, F 136.3
Formed: C-F in Fc1c[nH]c2cc(S)ccc12 127.4, C-H in hydrogen cyanide, C#N 126.3
ΔH = 279.1 - 253.7 = 25.4 kcal/mol